Calculated bond lengths and angles (gas phase, atoms numbered as in the SMILES, hydrogens last):

C[Si](C)(C)/C(=N\O)c1cc[nH]c1:

bond: length (Å)
C1-Si2: 1.865
Si2-C3: 1.865
Si2-C4: 1.872
Si2-C5: 1.912
C5=N6: 1.290
N6-O7: 1.412
C5-C8: 1.468
C8:C9: 1.431
C9:C10: 1.368
C10:N11: 1.371
N11:C12: 1.366
C12:C8: 1.381

angle: value (degrees)
C1-Si2-C3: 112.1
C1-Si2-C4: 107.3
C1-Si2-C5: 110.3
C3-Si2-C4: 107.3
C3-Si2-C5: 108.1
C4-Si2-C5: 111.8
Si2-C5-N6: 121.2
Si2-C5-C8: 125.7
N6-C5-C8: 113.1
C5-N6-O7: 111.5
C5-C8-C9: 125.6
C5-C8-C12: 127.8
C9-C8-C12: 106.6
C8-C9-C10: 107.6

C[Si](C)(C)/C(=N/OCN)n1c(F)nnc1S(N)(=O)=O:

bond: length (Å)
C1-Si2: 1.856
Si2-C3: 1.860
Si2-C4: 1.860
Si2-C5: 1.901
C5=N6: 1.280
N6-O7: 1.369
O7-C8: 1.457
C8-N9: 1.414
C5-N10: 1.444
N10:C11: 1.354
C11-F12: 1.305
C11:N13: 1.295
N13:N14: 1.385
N14:C15: 1.306
C15-S16: 1.763
S16-N17: 1.613
S16=O18: 1.422
S16=O19: 1.425
C15:N10: 1.366

angle: value (degrees)
C1-Si2-C3: 111.9
C1-Si2-C4: 112.4
C1-Si2-C5: 107.3
C3-Si2-C4: 111.8
C3-Si2-C5: 107.4
C4-Si2-C5: 105.5
Si2-C5-N6: 119.9
Si2-C5-N10: 121.1
N6-C5-N10: 119.0
C5-N6-O7: 114.1
N6-O7-C8: 108.7
O7-C8-N9: 114.8
C5-N10-C11: 128.8
C5-N10-C15: 129.2

C[Si](C)(C)/C(=N\OCN)n1c(F)nnc1S(N)(=O)=O:

bond: length (Å)
C1-Si2: 1.857
Si2-C3: 1.859
Si2-C4: 1.863
Si2-C5: 1.910
C5=N6: 1.280
N6-O7: 1.372
O7-C8: 1.460
C8-N9: 1.412
C5-N10: 1.438
N10:C11: 1.355
C11-F12: 1.306
C11:N13: 1.294
N13:N14: 1.387
N14:C15: 1.306
C15-S16: 1.766
S16-N17: 1.614
S16=O18: 1.421
S16=O19: 1.424
C15:N10: 1.367

angle: value (degrees)
C1-Si2-C3: 112.9
C1-Si2-C4: 110.7
C1-Si2-C5: 108.1
C3-Si2-C4: 111.9
C3-Si2-C5: 107.9
C4-Si2-C5: 104.9
Si2-C5-N6: 128.5
Si2-C5-N10: 120.2
N6-C5-N10: 110.9
C5-N6-O7: 111.8
N6-O7-C8: 107.3
O7-C8-N9: 115.0
C5-N10-C11: 129.2
C5-N10-C15: 128.7

C[Si](C)(C)/C(=N/c1ccccc1)[C@@H]1CCON1[Si](C)(C)C:

bond: length (Å)
C1-Si2: 1.867
Si2-C3: 1.864
Si2-C4: 1.868
Si2-C5: 1.909
C5=N6: 1.285
N6-C7: 1.412
C7:C8: 1.395
C8:C9: 1.391
C9:C10: 1.390
C10:C11: 1.392
C11:C12: 1.389
C5-C13: 1.517
C13-C14: 1.536
C14-C15: 1.516
C15-O16: 1.420
O16-N17: 1.459
N17-Si18: 1.756
Si18-C19: 1.868
Si18-C20: 1.856
Si18-C21: 1.862
C12:C7: 1.396
N17-C13: 1.470

angle: value (degrees)
C1-Si2-C3: 109.9
C1-Si2-C4: 110.7
C1-Si2-C5: 111.6
C3-Si2-C4: 109.3
C3-Si2-C5: 106.2
C4-Si2-C5: 109.0
Si2-C5-N6: 115.4
Si2-C5-C13: 121.0
N6-C5-C13: 123.5
C5-N6-C7: 120.8
N6-C7-C8: 121.0
N6-C7-C12: 119.4
C8-C7-C12: 119.5
C7-C8-C9: 120.1

C[Si](C)(C)C(=O)/C(=C\c1nc[nH]n1)[C@@H]1CNSC1:

bond: length (Å)
C1-Si2: 1.868
Si2-C3: 1.870
Si2-C4: 1.860
Si2-C5: 1.930
C5=O6: 1.228
C5-C7: 1.501
C7=C8: 1.344
C8-C9: 1.452
C9:N10: 1.367
N10:C11: 1.314
C11:N12: 1.345
N12:N13: 1.348
C7-C14: 1.508
C14-C15: 1.566
C15-N16: 1.456
N16-S17: 1.705
S17-C18: 1.822
N13:C9: 1.329
C18-C14: 1.546

angle: value (degrees)
C1-Si2-C3: 108.3
C1-Si2-C4: 113.0
C1-Si2-C5: 115.8
C3-Si2-C4: 109.7
C3-Si2-C5: 102.2
C4-Si2-C5: 107.1
Si2-C5-O6: 114.3
Si2-C5-C7: 125.5
O6-C5-C7: 119.3
C5-C7-C8: 122.1
C5-C7-C14: 117.4
C8-C7-C14: 120.5
C7-C8-C9: 125.0
C8-C9-N10: 122.6